## Conformers, calculated (gas phase, atoms numbered as in the SMILES, hydrogens last, ±0.004 eV)

### CC#C/C(O)=C\C(=O)CN(C)C

conformer  shape                                                                       energy above the lowest (eV)
1          C3-C4-O5-H16 0°; C4-C6-C7-O8 2°; C6-C7-C9-N10 40°; C7-C9-N10-C11 -170°      0.000
2          C3-C4-O5-H16 0°; C4-C6-C7-O8 0°; C6-C7-C9-N10 -40°; C7-C9-N10-C11 170°      0.003
3          C3-C4-O5-H16 -180°; C4-C6-C7-O8 1°; C6-C7-C9-N10 38°; C7-C9-N10-C11 68°     0.052
4          C3-C4-O5-H16 0°; C4-C6-C7-O8 168°; C6-C7-C9-N10 -61°; C7-C9-N10-C11 -65°    0.058
5          C3-C4-O5-H16 0°; C4-C6-C7-O8 -179°; C6-C7-C9-N10 -180°; C7-C9-N10-C11 -65°  0.079

### CC#C/C(O)=C\C(=O)COC(F)(F)F

conformer  shape                                                                                           energy above the lowest (eV)
1          C3-C4-O5-H18 0°; C4-C6-C7-O8 0°; C6-C7-C9-O10 6°; C7-C9-O10-C11 -175°; C9-O10-C11-F12 -59°      0.000
2          C3-C4-O5-H18 0°; C4-C6-C7-O8 1°; C6-C7-C9-O10 19°; C7-C9-O10-C11 92°; C9-O10-C11-F12 -174°      0.009
3          C3-C4-O5-H18 -1°; C4-C6-C7-O8 -163°; C6-C7-C9-O10 56°; C7-C9-O10-C11 175°; C9-O10-C11-F12 -62°  0.054
4          C3-C4-O5-H18 0°; C4-C6-C7-O8 180°; C6-C7-C9-O10 180°; C7-C9-O10-C11 180°; C9-O10-C11-F12 60°    0.060
5          C3-C4-O5-H18 0°; C4-C6-C7-O8 0°; C6-C7-C9-O10 180°; C7-C9-O10-C11 -180°; C9-O10-C11-F12 -60°    0.063

### CC#C/C(O)=C/C(=O)Cc1ccc([N+](=O)[O-])cc1

conformer  shape                                                                                                                             energy above the lowest (eV)
1          C3-C4-O5-H22 -180°; C4-C6-C7-O8 -1°; C6-C7-C9-C10 75°; C7-C9-C10-C11 -113°; C12-C13-N14-O15 180°; hydrogen bond O5-H···O8 1.66 Å  0.000
2          C3-C4-O5-H22 180°; C4-C6-C7-O8 0°; C6-C7-C9-C10 85°; C7-C9-C10-C11 -109°; C12-C13-N14-O15 -179°; hydrogen bond O5-H···O8 1.66 Å   0.000
3          C3-C4-O5-H22 -180°; C4-C6-C7-O8 0°; C6-C7-C9-C10 72°; C7-C9-C10-C11 -114°; C12-C13-N14-O15 0°; hydrogen bond O5-H···O8 1.66 Å     0.001
4          C3-C4-O5-H22 -180°; C4-C6-C7-O8 1°; C6-C7-C9-C10 68°; C7-C9-C10-C11 64°; C12-C13-N14-O15 -180°; hydrogen bond O5-H···O8 1.66 Å    0.002
5          C3-C4-O5-H22 -180°; C4-C6-C7-O8 0°; C6-C7-C9-C10 68°; C7-C9-C10-C11 64°; C12-C13-N14-O15 0°; hydrogen bond O5-H···O8 1.66 Å       0.002